## Enthalpies of isomers (calculated, isolated molecules, 298.15 K, ±1.4 kJ/mol)

### C8H12O

isomer: relative enthalpy (kJ/mol)
- C=C/C=C/[C@@H](C=O)CC: 0
- C=C(C(C)=O)C1CCC1: 5
- CCC1=C[C@@H](C(C)=O)C1: 9
- C/C(=C\C=O)C1CCC1: 15
- C=CCC(=O)CC1CC1: 29
- CC(C)CC#CCC=O: 52
- CC#C[C@@H](C=O)CCC: 53
- C#CC[C@@H]1O[C@H]1C(C)C: 137

### C13H18BNO3

- O=C(c1ccccc1)[C@@H]1CCC[C@H](B(O)O)CN1: 0
- O=C(c1ccccc1)[C@@H]1CCC[C@@H](B(O)O)CN1: 10